**Geometry (calculated, gas phase, Å, at the energy minimum)**

24
C8H15N
C -0.040 -0.548 -0.558
H -1.834 -0.840 -3.533
H -2.167 -0.721 -1.074
H 2.611 -0.295 0.449
C 0.709 -1.107 2.850
N -0.374 1.454 0.799
C -1.232 -0.328 -1.452
H -0.601 1.812 1.718
C -1.329 0.927 -2.280
H -0.048 -0.569 -3.305
H -2.302 1.369 -2.433
H 3.002 -0.088 2.156
H 0.174 -1.617 -0.486
H 1.524 -1.378 3.507
H -0.513 1.630 -2.204
C 0.913 -0.362 1.760
H 2.245 1.228 1.236
C -0.241 -0.005 0.856
H -1.135 1.704 0.182
C 2.272 0.150 1.385
H 0.833 -0.067 -1.006
C -1.050 -0.395 -2.940
H -1.138 -0.488 1.268
H -0.279 -1.465 3.105

Structure: C=C(C)[C@@H](N)CC1CC1

34
C13H15NO5
H -1.183 -4.705 -2.610
C 1.463 2.565 -0.393
H -2.373 -0.709 -1.574
H -1.996 -2.244 -0.789
C -0.463 1.596 3.901
C 0.208 0.837 4.898
H 1.280 0.997 -2.492
H 0.569 -1.032 -3.797
O -1.347 -3.872 -2.156
O 2.641 2.651 -0.635
C -1.559 -1.349 -1.215
H 1.620 -0.499 -1.634
C 0.814 0.148 -1.991
O 1.208 0.462 2.935
H -0.793 1.311 -1.160
H 0.005 -1.266 0.253
H -0.780 0.053 -3.436
C 1.207 0.174 4.255
N -0.722 -1.717 -2.343
H 1.619 0.694 0.605
H -1.404 -0.269 0.626
O -0.981 2.602 1.155
C -0.031 0.609 -0.805
H 1.966 -0.510 4.587
H 0.761 3.379 -0.642
H -1.309 2.251 4.014
C -0.034 -0.618 -2.996
C -0.068 1.825 1.372
C -0.618 -2.963 -2.854
H -0.015 0.787 5.949
C 0.826 1.346 0.243
C 0.181 1.338 2.726
O 0.046 -3.279 -3.819
C -0.740 -0.592 -0.179

Structure: O=C[C@@H](C(=O)c1ccco1)C1CCN(C(=O)O)CC1